Electron affinities of radicals, computed (gas phase, 298.15 K, machine-learned potential, ±2 kJ/mol):

radical	anion	electron affinity (kJ/mol)
N#CC1=C[N]c2cc(N)ccc21	N#Cc1c[n-]c2cc(N)ccc12	279
N#Cc1c[nH]c2cc([NH])ccc12	N#Cc1c[nH]c2cc([NH-])ccc12	187
N#Cc1ccc2c(c1)[N]C=C2Br	N#Cc1ccc2c(Br)c[n-]c2c1	318
N#Cc1ccc2c(C([O])=O)c[nH]c2c1	N#Cc1ccc2c(C(=O)[O-])c[nH]c2c1	374
N#Cc1ccc2c(c1)[N]C=C2C(=O)O	N#Cc1ccc2c(C(=O)O)c[n-]c2c1	359
N#Cc1ccc2c(c1)[N]C=C2C1CC1	N#Cc1ccc2c(C3CC3)c[n-]c2c1	279